**Acidities of Nc1cccc(S(=O)(=O)NCBr)c1 (calculated, isolated molecules, 298.15 K, from a machine-learned potential, ±2 kJ/mol)**

ion formed	atom	deprotonation enthalpy (kJ/mol)
[NH-]c1cccc(S(=O)(=O)NCBr)c1	N	1473.8